Computed conformers (isolated molecules, atoms numbered as in the SMILES, hydrogens last, ±0.4 kJ/mol)

COCNC(N)=O

conformer,shape,relative energy (kJ/mol)
1,C1-O2-C3-N4 -67°; O2-C3-N4-C5 -72°; C3-N4-C5-N6 13°; N4-C5-N6-H14 29°; hydrogen bond N6-H···O2 2.22 Å,0.00
2,C1-O2-C3-N4 70°; O2-C3-N4-C5 -102°; C3-N4-C5-N6 179°; N4-C5-N6-H14 -29°,4.01
3,C1-O2-C3-N4 178°; O2-C3-N4-C5 -70°; C3-N4-C5-N6 4°; N4-C5-N6-H14 38°; hydrogen bond N6-H···O2 2.25 Å,6.54
4,C1-O2-C3-N4 176°; O2-C3-N4-C5 -86°; C3-N4-C5-N6 166°; N4-C5-N6-H14 -169°,10.62

CONC(=O)NC(F)(F)F

conformer,shape,relative energy (kJ/mol)
1,C1-O2-N3-C4 -124°; O2-N3-C4-O5 -161°; N3-C4-N6-C7 -176°; C4-N6-C7-F8 -64°,0.00
2,C1-O2-N3-C4 -94°; O2-N3-C4-O5 18°; N3-C4-N6-C7 -25°; C4-N6-C7-F8 -55°,11.73
3,C1-O2-N3-C4 94°; O2-N3-C4-O5 -24°; N3-C4-N6-C7 -33°; C4-N6-C7-F8 68°,14.13

CONC(=O)NN(C)C

conformer,shape,relative energy (kJ/mol)
1,C1-O2-N3-C4 -123°; O2-N3-C4-O5 -160°; N3-C4-N6-N7 -180°; C4-N6-N7-C8 60°,0.00
2,C1-O2-N3-C4 -94°; O2-N3-C4-O5 26°; N3-C4-N6-N7 29°; C4-N6-N7-C8 -140°,1.16
3,C1-O2-N3-C4 -131°; O2-N3-C4-O5 -141°; N3-C4-N6-N7 28°; C4-N6-N7-C8 103°,10.55
4,C1-O2-N3-C4 -132°; O2-N3-C4-O5 -161°; N3-C4-N6-N7 168°; C4-N6-N7-C8 -96°,10.82
5,C1-O2-N3-C4 -96°; O2-N3-C4-O5 24°; N3-C4-N6-N7 -163°; C4-N6-N7-C8 -73°,16.10